## Computed bonds broken and formed (gas phase, 298.15 K, bond dissociation enthalpies in kcal/mol, machine-learned potential, ±0.5 kcal/mol)

C#CC(N)C(=O)NCC1CC1 + water (O) → hydroxycyclopropane (OC1CC1) + C#CC(N)C(=O)NC: ΔH 14.7 kcal/mol
  broken: C-C in C#CC(N)C(=O)NCC1CC1 92.5, O-H in water (O) 118.6
  formed: C-O in hydroxycyclopropane (OC1CC1) 102.7, C-H in C#CC(N)C(=O)NC 93.7